Computed acidities (gas phase, 298.15 K, machine-learned potential, ±0.5 kcal/mol)

O=Cc1ccc(OP(=O)(O)O)cc1

| ion formed | atom | deprotonation enthalpy (kcal/mol) |
| --- | --- | --- |
| O=Cc1ccc(OP(=O)([O-])O)cc1 | O | 315.2 |

CC(=O)Nc1cc(C(C)C)no1

| ion formed | atom | deprotonation enthalpy (kcal/mol) |
| --- | --- | --- |
| CC(=O)[N-]c1cc(C(C)C)no1 | N | 337.3 |
| [CH2-]C(=O)Nc1cc(C(C)C)no1 | C | 360.9 |

CC(=O)c1ccc(C2CC2)s1

| ion formed | atom | deprotonation enthalpy (kcal/mol) |
| --- | --- | --- |
| [CH2-]C(=O)c1ccc(C2CC2)s1 | C | 362.1 |

C#CC1(C)OCCO1

| ion formed | atom | deprotonation enthalpy (kcal/mol) |
| --- | --- | --- |
| [C-]#CC1(C)OCCO1 | C | 371.2 |